Tautomeric equilibria (calculated, gas phase, 298.15 K, from a machine-learned potential, ±0.02 eV):

tautomer A,tautomer B,ΔH (A to B) (eV),ΔG (A to B) (eV),B at equilibrium (%)
CC(=O)Nc1csc(=S)[nH]1,CC(=O)Nc1csc(S)n1,-0.023,-0.048,87
C=C(O)Nc1csc(S)n1,CC(=O)Nc1csc(S)n1,-1.103,-1.124,>99
CC(O)=Nc1csc(S)n1,CC(=O)Nc1csc(S)n1,-0.323,-0.355,>99
C=C(O)Nc1csc(=S)[nH]1,CC(=O)Nc1csc(S)n1,-1.152,-1.196,>99
NCC(=CO)C[SiH3],NCC(C=O)C[SiH3],-0.197,-0.177,>99
OC1=CCC(Br)N1,O=C1CCC(Br)N1,-1.097,-1.094,>99
OC1=NC(Br)CC1,O=C1CCC(Br)N1,-0.541,-0.547,>99